# Conformers of C[C@H]1CC[C@H]([C@](C)(O)O[C@H]2COC[C@@H]2N(C)C)[C@@H]1NOC(N)=O, calculated (gas phase, atoms numbered as in the SMILES, hydrogens last, ±0.004 eV)

conformer: shape | energy above the lowest (eV)
- 1: C4-C5-C6-C7 74°; C5-C6-O8-H36 -177°; C5-C6-O9-C10 180°; C6-O9-C10-C11 168°; C13-C14-N15-C16 -49°; hydrogen bond O8-H···N15 1.88 Å | 0.000
- 2: C4-C5-C6-C7 -43°; C5-C6-O8-H36 -174°; C5-C6-O9-C10 -176°; C6-O9-C10-C11 169°; C13-C14-N15-C16 76°; hydrogen bond O8-H···N15 1.84 Å; hydrogen bond N19-H···O8 2.15 Å | 0.086
- 3: C4-C5-C6-C7 67°; C5-C6-O8-H36 -160°; C5-C6-O9-C10 166°; C6-O9-C10-C11 164°; C13-C14-N15-C16 -46°; hydrogen bond O8-H···N15 1.85 Å | 0.103
- 4: C4-C5-C6-C7 180°; C5-C6-O8-H36 -51°; C5-C6-O9-C10 -173°; C6-O9-C10-C11 153°; C13-C14-N15-C16 174°; hydrogen bond N19-H···O9 2.08 Å | 0.141
- 5: C4-C5-C6-C7 173°; C5-C6-O8-H36 -52°; C5-C6-O9-C10 175°; C6-O9-C10-C11 93°; C13-C14-N15-C16 174°; hydrogen bond N19-H···O9 2.07 Å | 0.219